Bond dissociation enthalpies (calculated, isolated molecules, 298.15 K, machine-learned potential, ±1.8 kJ/mol)

O=C(CS)CC1CC1:

| bond | radicals formed | bond dissociation enthalpy (kJ/mol) |
| --- | --- | --- |
| C-H | O=C(CS)CC1[CH]C1 + hydrogen atom, [H] | 455 |
| C-H | O=C(CS)C[C]1CC1 + hydrogen atom, [H] | 446 |
| C-C | [CH2]C(=O)CS + [CH]1CC1 | 388 |
| C-H | O=C([CH]C1CC1)CS + hydrogen atom, [H] | 367 |
| S-H | O=C(C[S])CC1CC1 + hydrogen atom, [H] | 367 |
| C-H | O=C([CH]S)CC1CC1 + hydrogen atom, [H] | 343 |
| C-C | O=[C]CS + [CH2]C1CC1 | 341 |
| C-C | O=[C]CC1CC1 + [CH2]S | 322 |
| C-S | [CH2]C(=O)CC1CC1 + sulfanyl radical, [SH] | 288 |

O=C(CS)CCl:

| bond | radicals formed | bond dissociation enthalpy (kJ/mol) |
| --- | --- | --- |
| C-H | O=C([CH]Cl)CS + hydrogen atom, [H] | 378 |
| S-H | O=C(C[S])CCl + hydrogen atom, [H] | 366 |
| C-H | O=C([CH]S)CCl + hydrogen atom, [H] | 337 |
| C-C | O=[C]CS + [CH2]Cl | 335 |
| C-C | O=[C]CCl + [CH2]S | 322 |
| C-Cl | [CH2]C(=O)CS + chlorine atom, [Cl] | 317 |
| C-S | [CH2]C(=O)CCl + sulfanyl radical, [SH] | 283 |

O=C(CS)CS:

| bond | radicals formed | bond dissociation enthalpy (kJ/mol) |
| --- | --- | --- |
| S-H | O=C(C[S])CS + hydrogen atom, [H] | 367 |
| C-H | O=C([CH]S)CS + hydrogen atom, [H] | 343 |
| C-C | O=[C]CS + [CH2]S | 325 |
| C-S | [CH2]C(=O)CS + sulfanyl radical, [SH] | 287 |

O=C(CS)C[N+](=O)[O-]:

| bond | radicals formed | bond dissociation enthalpy (kJ/mol) |
| --- | --- | --- |
| C-H | O=C([CH][N+](=O)[O-])CS + hydrogen atom, [H] | 397 |
| S-H | O=C(C[S])C[N+](=O)[O-] + hydrogen atom, [H] | 366 |
| C-H | O=C([CH]S)C[N+](=O)[O-] + hydrogen atom, [H] | 358 |
| C-C | O=[C]CS + [CH2][N+](=O)[O-] | 334 |
| C-C | O=[C]C[N+](=O)[O-] + [CH2]S | 327 |
| C-S | [CH2]C(=O)C[N+](=O)[O-] + sulfanyl radical, [SH] | 280 |
| C-N | [CH2]C(=O)CS + O=[N+][O-] | 212 |